## Conformers (calculated, gas phase, atoms numbered as in the SMILES, hydrogens last, from a machine-learned potential, ±0.004 eV)

### C[C@H](C[C@H](O)[C@@H]1CC[C@@H]2CCCCCC[C@H]21)c1ccccc1

conformer: shape | relative energy (eV)
1: C1-C2-C3-C4 -72°; C2-C3-C4-O5 -82°; C3-C4-O5-H30 62°; C3-C4-C6-C7 -175°; C1-C2-C17-C18 -156° | 0.000
2: C1-C2-C3-C4 60°; C2-C3-C4-O5 -171°; C3-C4-O5-H30 -55°; C3-C4-C6-C7 -178°; C1-C2-C17-C18 59° | 0.040
3: C1-C2-C3-C4 178°; C2-C3-C4-O5 78°; C3-C4-O5-H30 -55°; C3-C4-C6-C7 -61°; C1-C2-C17-C18 -116° | 0.065
4: C1-C2-C3-C4 62°; C2-C3-C4-O5 -76°; C3-C4-O5-H30 -58°; C3-C4-C6-C7 -176°; C1-C2-C17-C18 -124° | 0.068
5: C1-C2-C3-C4 155°; C2-C3-C4-O5 49°; C3-C4-O5-H30 37°; C3-C4-C6-C7 -71°; C1-C2-C17-C18 -116° | 0.087

### C[C@H](C[C@H](O)CN)c1ncno1

1: C1-C2-C3-C4 175°; C2-C3-C4-O5 -60°; C3-C4-O5-H20 -162°; C3-C4-C6-N7 174°; C4-C6-N7-H23 78°; hydrogen bond O5-H···N7 2.18 Å | 0.000
2: C1-C2-C3-C4 -174°; C2-C3-C4-O5 -48°; C3-C4-O5-H20 81°; C3-C4-C6-N7 -176°; C4-C6-N7-H23 -52°; hydrogen bond O5-H···N9 2.18 Å | 0.022
3: C1-C2-C3-C4 168°; C2-C3-C4-O5 -165°; C3-C4-O5-H20 -160°; C3-C4-C6-N7 171°; C4-C6-N7-H23 80°; hydrogen bond O5-H···N7 2.11 Å | 0.053
4: C1-C2-C3-C4 -42°; C2-C3-C4-O5 -51°; C3-C4-O5-H20 -31°; C3-C4-C6-N7 -179°; C4-C6-N7-H23 -49°; hydrogen bond O5-H···N9 2.00 Å | 0.079